# Geometry of NC[C@]1(NC(=O)[C@H]2C[C@@H]2NO)CC[C@H]2CNCC[C@H]2C1, C14H26N4O2 (computed, isolated molecules, Å, at the energy minimum)

46
NC[C@]1(NC(=O)[C@H]2C[C@@H]2NO)CC[C@H]2CNCC[C@H]2C1
H -2.1897 -0.3013 1.6646
H -2.9643 -2.2622 0.7306
H -2.5889 5.1171 -0.9637
C 3.0696 -3.8077 -0.2073
H 1.1947 -4.8007 0.3677
C -2.0864 3.0170 -0.7589
H -3.1295 2.7035 -0.8271
N 1.6905 -5.3519 -1.6187
H 1.2257 -0.0898 2.0704
H -1.8202 0.3248 -0.8789
C -0.0711 2.8499 0.7747
C -0.9555 0.7939 -0.4064
H -1.9985 1.9287 1.0765
C -1.4515 -1.0090 1.2823
H -0.2262 0.9992 -1.1985
C 1.0439 1.8538 1.0980
N 0.5387 -1.0737 -0.1664
C -1.9879 4.4719 -0.3238
H -0.4385 5.4939 -1.1737
H 0.4756 -1.0139 -1.1676
H -2.3967 4.5636 0.6868
N -2.1172 -1.8892 0.3256
H 0.6039 3.4067 -1.1719
C 1.1952 -2.1490 0.3357
N -0.6041 4.9680 -0.3283
C 0.3959 3.9048 -0.2128
H 0.0287 -5.9487 -2.3107
H -1.0168 -1.5362 2.1340
O 0.4398 -5.0822 -2.2842
C -1.3311 2.1242 0.2316
H 2.3873 -5.0668 -2.2992
H -1.5258 -2.6842 0.1182
H -0.3465 3.3684 1.6977
O 1.2118 -2.4415 1.5248
H 3.3460 -3.6892 0.8289
H 1.6098 1.6177 0.1906
H 1.9004 -2.6419 -1.7031
C -0.3461 -0.1902 0.6026
H 3.8794 -3.9493 -0.9085
H -0.2077 0.8195 2.4990
H -1.6565 2.9084 -1.7593
C 1.8930 -2.9865 -0.6782
C 1.7786 -4.4859 -0.4847
H 1.3362 4.3425 0.1272
C 0.4606 0.5704 1.6689
H 1.7516 2.3033 1.7953

Rotational constants (GHz): 0.749, 0.147, 0.142